Reaction energies (computed, isolated molecules, 298.15 K, machine-learned potential, ±3 kJ/mol)

reaction: type | ΔH (kJ/mol) | Gibbs energy of reaction (kJ/mol) | log10 K
- C=CC(SC=CS(C)(=O)=O)C(=O)OC + hydrogen ([H][H]) = C=CC(SCCS(C)(=O)=O)C(=O)OC: hydrogenation of the C=C bond | -128 | -87 | 15.3
- C=CC(SC=CS(C)(=O)=O)C(=O)OC + bromine (BrBr) = COC(=O)C(SC=CS(C)(=O)=O)C(Br)CBr: addition of bromine to the C=C bond | -121 | -68 | 11.9
- C=CC(SC=CS(C)(=O)=O)C(=O)OC + chlorine (ClCl) = C=CC(Cl)(SC=CS(C)(=O)=O)C(=O)OC + hydrogen chloride (Cl): chlorination of a saturated carbon | -103 | -98 | 17.2
- C=CC(SC=CS(C)(=O)=O)C(=O)OC + water (O) = C=CC(SC=CS(C)(=O)=O)C(=O)O + methanol (CO): hydrolysis of the C(=O)-O bond | 24 | 19 | -3.3
- C=CC(SC=CS(C)(=O)=O)C(=O)OC + hydrogen bromide (Br) = COC(=O)C(SC=CS(C)(=O)=O)C(C)Br: addition of hydrogen bromide to the C=C bond | -77 | -29 | 5.0
- C=CC(SC=CS(C)(=O)=O)C(=O)OC + water (O) = COC(=O)C(SC=CS(C)(=O)=O)C(C)O: addition of water to the C=C bond | -61 | -11 | 1.8
- C=CC(SC=CS(C)(=O)=O)C(=O)OC + hydrogen bromide (Br) = C=CC(SC(Br)CS(C)(=O)=O)C(=O)OC: addition of hydrogen bromide to the C=C bond | -61 | -12 | 2.0
- C=CC(SC=CS(C)(=O)=O)C(=O)OC + 1,3-butadiene (C=CC=C) = C=CC(SC1CC=CCC1S(C)(=O)=O)C(=O)OC: Diels-Alder reaction with 1,3-butadiene | -162 | -96 | 16.8
- C=CC(SC=CS(C)(=O)=O)S(C)=O + bromine (BrBr) = CS(=O)C(SC=CS(C)(=O)=O)C(Br)CBr: addition of bromine to the C=C bond | -106 | -51 | 8.9
- C=CC(SC=CS(C)(=O)=O)S(C)=O + water (O) = C=CC(SC(O)CS(C)(=O)=O)S(C)=O: addition of water to the C=C bond | -65 | -13 | 2.2
- C=CC(SC=CS(C)(=O)=O)S(C)=O + bromine (BrBr) = C=CC(SC(Br)C(Br)S(C)(=O)=O)S(C)=O: addition of bromine to the C=C bond | -84 | -33 | 5.8
- C=CC(SC=CS(C)(=O)=O)S(C)=O + 1,3-butadiene (C=CC=C) = CS(=O)C(SC=CS(C)(=O)=O)C1CC=CCC1: Diels-Alder reaction with 1,3-butadiene | -162 | -96 | 16.8
- C=CC(SC=CS(C)(=O)=O)S(C)=O + water (O) = CS(=O)C(CCO)SC=CS(C)(=O)=O: addition of water to the C=C bond | -45 | 7 | -1.2
- C=CC(SC=CS(C)(=O)=O)S(C)=O + hydrogen ([H][H]) = C=CC(SCCS(C)(=O)=O)S(C)=O: hydrogenation of the C=C bond | -132 | -94 | 16.4
- C=CC(SC=CS(C)(=O)=O)S(C)=O + chlorine (ClCl) = C=CC(SC=CS(=O)(=O)CCl)S(C)=O + hydrogen chloride (Cl): chlorination of a saturated carbon | -100 | -93 | 16.3
- C=CC(SC=CS(C)(=O)=O)S(C)=O + methane (C) = propene (C=CC) + CS(=O)CSC=CS(C)(=O)=O: exchange of groups with methane | 18 | 9 | -1.5